**Isomers (computed, isolated molecules, 298.15 K)**

C5H5N7O2 (±1 kJ/mol)

isomer: ΔH relative to the lowest isomer listed (kJ/mol)
N#C/C(=C\C=N/O)ONc1nnn[nH]1: 4
N#C/C(=C/C=N\O)ONc1nnn[nH]1: 3
N#C/C(=C\C=N\O)ONc1nnn[nH]1: 1
N#C/C(=C/C=N/O)ONc1nnn[nH]1: 0

C9H15N3O3S (±3 kJ/mol)

CCO[C@H]1CCCO[C@@H]1COc1nnsn1: 51
Cc1cc(C(C)C)c(S(N)(=O)=O)nc1NO: 17
COc1cc(NCCN)cnc1S(C)(=O)=O: 5
O=C(O)C[C@]12NCN[C@@]1(/C=N/O)CCCS2: 0

C5H10O2 (±0.7 kJ/mol)

CC/C(O)=C\OC: 19
CC/C(O)=C/OC: 0

C9H18NP (±2 kJ/mol)

CN(C)/C=C(\C1CC1)P(C)C: 193
C/N=C(\CP(C)C)C1CCC1: 134
C=C(C)CN(C)/C=C/P(C)C: 130
C=C[C@H](CC)N/C=C/P(C)C: 119
CP(C)[C@]12CC[C@H]1CCNC2: 96
CP(C)/C=C\C=N\C(C)(C)C: 87
CP(C)[C@H]1CCC=C[C@@H]1CN: 54
CP(C)/N=C/C=C/C(C)(C)C: 52
CP(C)[C@]12CCC[C@H]1CNC2: 22
CP(C)[C@H]1NC[C@@H]2CCC[C@@H]21: 20
CP(C)[C@H]1C[C@@H]2CCC[C@@H]2N1: 17
CP(C)[C@H](C#N)CC(C)(C)C: 0